## Calculated conformers (gas phase, atoms numbered as in the SMILES, hydrogens last, ±0.4 kJ/mol)

### C=C[C@H](OC/C=C\C(=O)OC)C1CC1

| conformer | shape | relative energy (kJ/mol) |
| --- | --- | --- |
| 1 | C1-C2-C3-O4 3°; C2-C3-O4-C5 172°; C3-O4-C5-C6 -169°; O4-C5-C6-C7 -178°; C6-C7-C8-O9 -2° | 0.0 |
| 2 | C1-C2-C3-O4 137°; C2-C3-O4-C5 -71°; C3-O4-C5-C6 170°; O4-C5-C6-C7 179°; C6-C7-C8-O9 0° | 4.4 |
| 3 | C1-C2-C3-O4 -122°; C2-C3-O4-C5 70°; C3-O4-C5-C6 178°; O4-C5-C6-C7 179°; C6-C7-C8-O9 -179° | 5.7 |
| 4 | C1-C2-C3-O4 -114°; C2-C3-O4-C5 79°; C3-O4-C5-C6 83°; O4-C5-C6-C7 -123°; C6-C7-C8-O9 -3° | 7.4 |

### C=C[C@H](OC/C=C/C(=O)OC)SC

| conformer | shape | relative energy (kJ/mol) |
| --- | --- | --- |
| 1 | C1-C2-C3-O4 5°; C2-C3-O4-C5 166°; C3-O4-C5-C6 174°; O4-C5-C6-C7 -3°; C6-C7-C8-O9 -1° | 0.0 |
| 2 | C1-C2-C3-O4 5°; C2-C3-O4-C5 166°; C3-O4-C5-C6 173°; O4-C5-C6-C7 -3°; C6-C7-C8-O9 178° | 2.9 |
| 3 | C1-C2-C3-O4 5°; C2-C3-O4-C5 162°; C3-O4-C5-C6 -80°; O4-C5-C6-C7 -6°; C6-C7-C8-O9 179° | 3.3 |
| 4 | C1-C2-C3-O4 -109°; C2-C3-O4-C5 -55°; C3-O4-C5-C6 -164°; O4-C5-C6-C7 2°; C6-C7-C8-O9 -1° | 10.3 |
| 5 | C1-C2-C3-O4 -133°; C2-C3-O4-C5 164°; C3-O4-C5-C6 176°; O4-C5-C6-C7 -3°; C6-C7-C8-O9 0° | 10.5 |

### C=C[C@H](OC/C=C/C(=O)OC)c1ccc(F)cc1

| conformer | shape | relative energy (kJ/mol) |
| --- | --- | --- |
| 1 | C1-C2-C3-O4 1°; C2-C3-O4-C5 176°; C3-O4-C5-C6 -65°; O4-C5-C6-C7 127°; C6-C7-C8-O9 -1° | 0.0 |
| 2 | C1-C2-C3-O4 1°; C2-C3-O4-C5 176°; C3-O4-C5-C6 -65°; O4-C5-C6-C7 126°; C6-C7-C8-O9 176° | 1.7 |
| 3 | C1-C2-C3-O4 -123°; C2-C3-O4-C5 67°; C3-O4-C5-C6 176°; O4-C5-C6-C7 -1°; C6-C7-C8-O9 180° | 3.4 |
| 4 | C1-C2-C3-O4 -121°; C2-C3-O4-C5 68°; C3-O4-C5-C6 179°; O4-C5-C6-C7 -133°; C6-C7-C8-O9 0° | 4.8 |
| 5 | C1-C2-C3-O4 134°; C2-C3-O4-C5 166°; C3-O4-C5-C6 174°; O4-C5-C6-C7 129°; C6-C7-C8-O9 180° | 5.7 |